## Computed bond lengths and angles (gas phase, atoms numbered as in the SMILES, hydrogens last)

### C#CC[C@H]1C[C@@H]1/C=C\c1ccco1

bond	length (Å)
C1#C2	1.205
C2-C3	1.461
C3-C4	1.516
C4-C5	1.492
C5-C6	1.516
C6-C7	1.469
C7=C8	1.344
C8-C9	1.444
C9:C10	1.365
C10:C11	1.428
C11:C12	1.355
C12:O13	1.359
C6-C4	1.510
O13:C9	1.365
C1-H14	1.061
C3-H15	1.092
C3-H16	1.092
C4-H17	1.082
C5-H18	1.080
C5-H19	1.080
C6-H20	1.078
C7-H21	1.086
C8-H22	1.082
C10-H23	1.076
C11-H24	1.075
C12-H25	1.074

angle	value (degrees)
C1-C2-C3	179.1
C2-C3-C4	113.8
C3-C4-C5	121.6
C3-C4-C6	120.6
C5-C4-C6	60.7
C4-C5-C6	60.2
C5-C6-C7	118.2
C5-C6-C4	59.1
C7-C6-C4	118.1
C6-C7-C8	128.5
C7-C8-C9	129.3
C8-C9-C10	130.1
C8-C9-O13	120.4
C10-C9-O13	109.5

### C#CCc1cc(N)no1

bond	length (Å)
C1#C2	1.204
C2-C3	1.459
C3-C4	1.492
C4:C5	1.351
C5:C6	1.426
C6-N7	1.383
C6:N8	1.309
N8:O9	1.406
O9:C4	1.340
C1-H10	1.062
C3-H11	1.091
C3-H12	1.091
C5-H13	1.074
N7-H14	1.008
N7-H15	1.006

angle	value (degrees)
C1-C2-C3	179.6
C2-C3-C4	112.2
C3-C4-C5	133.5
C3-C4-O9	115.7
C5-C4-O9	110.8
C4-C5-C6	103.2
C5-C6-N7	126.8
C5-C6-N8	112.2
N7-C6-N8	121.0
C6-N8-O9	105.2
N8-O9-C4	108.6

### C=C(C#N)CO/C=C\Oc1ccccc1

bond	length (Å)
C1=C2	1.335
C2-C3	1.435
C3#N4	1.159
C2-C5	1.509
C5-O6	1.415
O6-C7	1.358
C7=C8	1.335
C8-O9	1.373
O9-C10	1.376
C10:C11	1.389
C11:C12	1.394
C12:C13	1.387
C13:C14	1.393
C14:C15	1.386
C15:C10	1.391
C1-H16	1.079
C1-H17	1.080
C5-H18	1.089
C5-H19	1.089
C7-H20	1.079
C8-H21	1.082
C11-H22	1.080
C12-H23	1.081
C13-H24	1.080
C14-H25	1.080
C15-H26	1.080

angle	value (degrees)
C1-C2-C3	120.9
C1-C2-C5	124.4
C3-C2-C5	114.7
C2-C3-N4	177.1
C2-C5-O6	112.6
C5-O6-C7	118.2
O6-C7-C8	131.3
C7-C8-O9	124.9
C8-O9-C10	116.8
O9-C10-C11	123.2
O9-C10-C15	115.8
C11-C10-C15	121.0
C10-C11-C12	119.0
C11-C12-C13	120.7

### CCC(=O)[C@]1(NO)CO[C@H]2N[C@H](NC(C)=O)[C@H](NC)[C@]2(Br)C1

bond	length (Å)
C1-C2	1.518
C2-C3	1.511
C3=O4	1.211
C3-C5	1.537
C5-N6	1.463
N6-O7	1.445
C5-C8	1.539
C8-O9	1.430
O9-C10	1.388
C10-N11	1.449
N11-C12	1.469
C12-N13	1.451
N13-C14	1.360
C14-C15	1.507
C14=O16	1.220
C12-C17	1.575
C17-N18	1.449
N18-C19	1.458
C17-C20	1.539
C20-Br21	1.974
C20-C22	1.514
C22-C5	1.555
C20-C10	1.522
C1-H23	1.087
C1-H24	1.088
C1-H25	1.088
C2-H26	1.091
C2-H27	1.091
N6-H28	1.015
O7-H29	0.960
C8-H30	1.091
C8-H31	1.085
C10-H32	1.099
N11-H33	1.013
C12-H34	1.089
N13-H35	1.005
C15-H36	1.086
C15-H37	1.088
C15-H38	1.089
C17-H39	1.092
N18-H40	1.010
C19-H41	1.088
C19-H42	1.095
C19-H43	1.090
C22-H44	1.093
C22-H45	1.090

angle	value (degrees)
C1-C2-C3	112.4
C2-C3-O4	121.9
C2-C3-C5	117.7
O4-C3-C5	120.3
C3-C5-N6	108.8
C3-C5-C8	109.4
C3-C5-C22	105.3
N6-C5-C8	112.7
N6-C5-C22	108.4
C8-C5-C22	112.0
C5-N6-O7	106.7
C5-C8-O9	112.6
C8-O9-C10	107.7
O9-C10-N11	113.9

### CCC(=O)[C@]1(NO)CO[C@H]2N[C@H](NC(C)=O)[C@H](NC)[C@@]2(Br)C1

bond	length (Å)
C1-C2	1.518
C2-C3	1.511
C3=O4	1.210
C3-C5	1.540
C5-N6	1.462
N6-O7	1.437
C5-C8	1.526
C8-O9	1.416
O9-C10	1.425
C10-N11	1.427
N11-C12	1.459
C12-N13	1.447
N13-C14	1.359
C14-C15	1.509
C14=O16	1.221
C12-C17	1.558
C17-N18	1.434
N18-C19	1.462
C17-C20	1.529
C20-Br21	1.974
C20-C22	1.521
C22-C5	1.540
C20-C10	1.526
C1-H23	1.088
C1-H24	1.087
C1-H25	1.088
C2-H26	1.095
C2-H27	1.092
N6-H28	1.016
O7-H29	0.960
C8-H30	1.092
C8-H31	1.087
C10-H32	1.094
N11-H33	1.008
C12-H34	1.088
N13-H35	1.006
C15-H36	1.087
C15-H37	1.088
C15-H38	1.088
C17-H39	1.091
N18-H40	1.013
C19-H41	1.093
C19-H42	1.088
C19-H43	1.090
C22-H44	1.092
C22-H45	1.091

angle	value (degrees)
C1-C2-C3	112.6
C2-C3-O4	122.1
C2-C3-C5	117.5
O4-C3-C5	120.4
C3-C5-N6	112.5
C3-C5-C8	109.7
C3-C5-C22	107.4
N6-C5-C8	109.8
N6-C5-C22	108.4
C8-C5-C22	108.9
C5-N6-O7	108.0
C5-C8-O9	110.9
C8-O9-C10	111.9
O9-C10-N11	110.1